**Conformers (computed, gas phase, atoms numbered as in the SMILES, hydrogens last, machine-learned potential, ±0.1 kcal/mol)**

**CS(=O)(=O)N1CCO[C@@H]([N+](=O)[O-])C1**

conformer: shape | ΔE (kcal/mol)
1: C1-S2-N5-C6 -142°; O8-C9-N10-O11 -5°; S2 on N5 equatorial; N10 on C9 axial | 0.00
2: C1-S2-N5-C6 70°; O8-C9-N10-O11 -174°; S2 on N5 equatorial; N10 on C9 axial | 0.94
3: C1-S2-N5-C6 -78°; O8-C9-N10-O11 16° | 2.68
4: C1-S2-N5-C6 -70°; O8-C9-N10-O11 17°; S2 on N5 equatorial; N10 on C9 equatorial | 3.21

**CS(=O)(=O)N1CCO[C@@H](c2ccccc2)C1**

1: C1-S2-N5-C6 -71°; O8-C9-C10-C11 -160°; S2 on N5 equatorial; C10 on C9 equatorial | 0.00
2: C1-S2-N5-C6 -95°; O8-C9-C10-C11 21°; S2 on N5 axial; C10 on C9 equatorial | 1.42
3: C1-S2-N5-C6 146°; O8-C9-C10-C11 34°; S2 on N5 equatorial; C10 on C9 equatorial | 1.82
4: C1-S2-N5-C6 144°; O8-C9-C10-C11 -142°; S2 on N5 equatorial; C10 on C9 equatorial | 1.85
5: C1-S2-N5-C6 80°; O8-C9-C10-C11 29°; S2 on N5 axial; C10 on C9 equatorial | 2.38

**CS(=O)(=O)N1CCOCC1**

1: C1-S2-N5-C6 70°; S2 on N5 equatorial | 0.00
2: C1-S2-N5-C6 85°; S2 on N5 equatorial | 1.64
3: C1-S2-N5-C6 -72° | 6.95

**CS[C@@H]1CN(C(C)(C)C)CCO1**

1: C1-S2-C3-C4 -175°; C4-N5-C6-C7 174°; S2 on C3 equatorial; C6 on N5 equatorial | 0.00
2: C1-S2-C3-C4 67°; C4-N5-C6-C7 59°; S2 on C3 equatorial; C6 on N5 equatorial | 0.58
3: C1-S2-C3-C4 -80°; C4-N5-C6-C7 -62°; S2 on C3 equatorial; C6 on N5 equatorial | 2.26
4: C1-S2-C3-C4 -172°; C4-N5-C6-C7 -56° | 3.73
5: C1-S2-C3-C4 -176°; C4-N5-C6-C7 174°; S2 on C3 equatorial; C6 on N5 axial | 5.15